Relaxed molecules: computed positions (bohr); atoms in the order of the SMILES, hydrogens last

23
C8H13ClO
C 6.451 -2.385 4.527
C 5.090 -0.273 4.605
C 3.153 0.415 2.678
Cl 3.907 3.559 1.499
O 3.119 -1.329 0.749
C 1.054 -1.358 -0.819
C -0.875 0.256 -0.870
C -3.034 -0.037 -2.685
C -5.506 -0.492 -1.266
C -3.254 2.295 -4.368
H 7.814 -2.790 5.988
H 6.231 -3.728 3.007
H 5.312 1.084 6.115
H 1.283 0.631 3.514
H 1.190 -2.941 -2.102
H -0.935 1.879 0.376
H -2.654 -1.679 -3.881
H -7.081 -0.669 -2.581
H -5.910 1.090 -0.004
H -5.407 -2.205 -0.130
H -3.609 3.973 -3.224
H -1.523 2.610 -5.435
H -4.817 2.095 -5.695

Bonds of each atom but hydrogen, with their lengths:
C1: C2 2.514, H11 2.039, H12 2.040
C2: C1 2.514, C3 2.818, H13 2.042
C3: C2 2.818, Cl4 3.441, O5 2.601, H14 2.060
Cl4: C3 3.441
O5: C3 2.601, C6 2.593
C6: O5 2.593, C7 2.516, H15 2.042
C7: C6 2.516, C8 2.836, H16 2.047
C8: C7 2.836, C9 2.886, C10 2.884, H17 2.067
C9: C8 2.886, H18 2.059, H19 2.064, H20 2.058
C10: C8 2.884, H21 2.062, H22 2.058, H23 2.060

Double bonds: C1=C2, C6=C7

SMILES: C=C[C@@H](Cl)O/C=C/C(C)C


20
C8H10O2
C 5.738 -0.876 -2.161
C 4.197 -1.085 -0.497
C 2.297 -1.296 1.490
C 0.246 0.740 1.245
C -1.107 0.672 -1.281
C -1.380 2.786 -2.625
C -2.092 -1.836 -2.155
C -1.687 0.360 3.318
O -2.298 -1.648 4.195
O -2.727 2.560 4.061
H 7.102 -0.698 -3.620
H 1.419 -3.157 1.437
H 3.201 -1.128 3.333
H 1.076 2.607 1.484
H -2.356 2.769 -4.420
H -0.635 4.571 -1.968
H -0.535 -3.115 -2.598
H -3.233 -2.741 -0.698
H -3.236 -1.610 -3.848
H -3.988 2.134 5.309

Bonds of each atom but hydrogen, with their lengths:
C1: C2 2.278, H11 2.005
C2: C1 2.278, C3 2.757
C3: C2 2.757, C4 2.900, H12 2.058, H13 2.060
C4: C3 2.900, C5 2.866, C8 2.860, H14 2.057
C5: C4 2.866, C6 2.520, C7 2.833
C6: C5 2.520, H15 2.043, H16 2.043
C7: C5 2.833, H17 2.063, H18 2.060, H19 2.056
C8: C4 2.860, O9 2.275, O10 2.544
O9: C8 2.275
O10: C8 2.544, H20 1.825

Double bonds: C5=C6, C8=O9
Triple bond: C1#C2

SMILES: C#CC[C@@H](C(=C)C)C(=O)O


30
C13H15NO
C -3.555 0.092 5.662
C -1.243 1.102 4.252
C 1.131 0.580 5.797
C -1.528 3.937 3.792
C -1.171 -0.194 1.707
O -0.523 -2.815 1.644
C 1.134 -1.063 0.422
C 1.277 -1.206 -2.371
C 3.289 -0.071 -3.637
C 3.426 -0.135 -6.253
C 1.537 -1.362 -7.625
C 1.676 -1.458 -10.329
N 1.788 -1.543 -12.513
C -0.477 -2.518 -6.367
C -0.600 -2.436 -3.754
H -3.376 -1.935 5.983
H -3.747 1.028 7.488
H -5.282 0.426 4.586
H 0.893 1.322 7.704
H 1.491 -1.444 5.935
H 2.784 1.493 4.975
H 0.081 4.678 2.737
H -3.244 4.350 2.727
H -1.634 4.941 5.587
H -2.757 0.267 0.479
H 2.927 -0.802 1.380
H 4.762 0.861 -2.568
H 4.983 0.743 -7.238
H -1.917 -3.479 -7.449
H -2.127 -3.356 -2.758

Bonds of each atom but hydrogen, with their lengths:
C1: C2 2.890, H16 2.060, H17 2.061, H18 2.062
C2: C1 2.890, C3 2.880, C4 2.886, C5 2.857
C3: C2 2.880, H19 2.060, H20 2.060, H21 2.060
C4: C2 2.886, H22 2.062, H23 2.061, H24 2.059
C5: C2 2.857, O6 2.701, C7 2.778, H25 2.058
O6: C5 2.701, C7 2.703
C7: C5 2.778, O6 2.703, C8 2.800, H26 2.050
C8: C7 2.800, C9 2.634, C15 2.636
C9: C8 2.634, C10 2.620, H27 2.045
C10: C9 2.620, C11 2.637, H28 2.041
C11: C10 2.637, C12 2.709, C14 2.641
C12: C11 2.709, N13 2.189
N13: C12 2.189
C14: C11 2.641, C15 2.617, H29 2.042
C15: C8 2.636, C14 2.617, H30 2.042

Triple bond: C12#N13
Aromatic bonds: C8:C9, C8:C15, C9:C10, C10:C11, C11:C14, C14:C15

SMILES: CC(C)(C)[C@@H]1O[C@H]1c1ccc(C#N)cc1